Computed tautomeric equilibria (gas phase, 298.15 K, from a machine-learned potential, ±0.5 kcal/mol)

tautomer A: tautomer B; ΔH (A to B) (kcal/mol); ΔG (A to B) (kcal/mol); B at equilibrium (%)
C#CCC=NC(C=C)=C(O)O: C#CC=CNC(C=C)C(=O)O; -16.8; -17.3; >99
C#CC=CNC(C=C)=C(O)O: C#CC=CNC(C=C)C(=O)O; -14.4; -15.0; >99
C#CCC=NC(C=C)C(=O)O: C#CC=CNC(C=C)C(=O)O; -3.1; -3.3; >99